Computed conformers (isolated molecules, atoms numbered as in the SMILES, hydrogens last, ±0.004 eV)

**C=Cn1nnc(C#C[C@@]2(F)C[C@@H]3[C@@H](F)[C@H](C(F)F)C[C@]3(Cl)C2)n1**

conformer: shape, energy above the lowest (eV)
- 1: C1-C2-N3-N4 -180°; C13-C15-C16-F17 -180°, 0.000
- 2: C1-C2-N3-N4 -180°; C13-C15-C16-F17 -62°, 0.001
- 3: C1-C2-N3-N4 180°; C13-C15-C16-F17 -180°, 0.005
- 4: C1-C2-N3-N4 1°; C13-C15-C16-F17 179°, 0.032
- 5: C1-C2-N3-N4 0°; C13-C15-C16-F17 -62°, 0.038

**C=Cn1nnc(F)n1**

- 1: C1-C2-N3-N4 180°, 0.000
- 2: C1-C2-N3-N4 1°, 0.046

**C=Cn1nnc(N(C[C@@H](O)C(C)=O)C(=O)c2ncsn2)n1**

- 1: C1-C2-N3-N4 179°; N5-C6-N7-C8 -137°; C6-N7-C8-C9 84°; N7-C8-C9-O10 -57°; C8-C9-O10-H28 116°; hydrogen bond O10-H···O13 1.96 Å, 0.000
- 2: C1-C2-N3-N4 -179°; N5-C6-N7-C8 -34°; C6-N7-C8-C9 110°; N7-C8-C9-O10 172°; C8-C9-O10-H28 108°; hydrogen bond O10-H···O13 1.98 Å, 0.068
- 3: C1-C2-N3-N4 176°; N5-C6-N7-C8 -142°; C6-N7-C8-C9 95°; N7-C8-C9-O10 83°; C8-C9-O10-H28 -33°; hydrogen bond O10-H···O15 1.86 Å, 0.072
- 4: C1-C2-N3-N4 -180°; N5-C6-N7-C8 -20°; C6-N7-C8-C9 108°; N7-C8-C9-O10 -55°; C8-C9-O10-H28 117°; hydrogen bond O10-H···O13 1.97 Å, 0.101
- 5: C1-C2-N3-N4 179°; N5-C6-N7-C8 -22°; C6-N7-C8-C9 86°; N7-C8-C9-O10 60°; C8-C9-O10-H28 99°; hydrogen bond O10-H···O13 2.07 Å, 0.126

**C=Cn1nnc(S(=O)(=O)NC(=O)OCSC)n1**

- 1: C1-C2-N3-N4 179°; N5-C6-S7-O8 -158°; C6-S7-N10-C11 -50°; S7-N10-C11-O12 165°; N10-C11-O13-C14 171°, 0.000
- 2: C1-C2-N3-N4 -175°; N5-C6-S7-O8 30°; C6-S7-N10-C11 -49°; S7-N10-C11-O12 154°; N10-C11-O13-C14 167°, 0.020
- 3: C1-C2-N3-N4 -1°; N5-C6-S7-O8 66°; C6-S7-N10-C11 -49°; S7-N10-C11-O12 164°; N10-C11-O13-C14 170°, 0.032
- 4: C1-C2-N3-N4 -3°; N5-C6-S7-O8 -24°; C6-S7-N10-C11 49°; S7-N10-C11-O12 -157°; N10-C11-O13-C14 -168°, 0.050
- 5: C1-C2-N3-N4 177°; N5-C6-S7-O8 -47°; C6-S7-N10-C11 55°; S7-N10-C11-O12 16°; N10-C11-O13-C14 175°, 0.081

**C=Cn1nnc2c1[C@@H](S(C)(=O)=O)[C@@](C(N)=O)(C(=O)OB(O)O)SC2**

- 1: C1-C2-N3-N4 22°; C7-C8-S9-C10 -111°; C8-C13-C14-N15 -162°; C13-C14-N15-H32 -175°; C8-C13-C17-O18 151°; hydrogen bond O21-H···O18 1.93 Å, 0.000
- 2: C1-C2-N3-N4 -15°; C7-C8-S9-C10 38°; C8-C13-C14-N15 55°; C13-C14-N15-H32 24°; C8-C13-C17-O18 134°; hydrogen bond O22-H···O18 1.95 Å, 0.005
- 3: C1-C2-N3-N4 15°; C7-C8-S9-C10 -115°; C8-C13-C14-N15 168°; C13-C14-N15-H32 -14°; C8-C13-C17-O18 -167°; hydrogen bond N15-H···O18 1.99 Å; hydrogen bond O21-H···O18 2.02 Å; hydrogen bond O22-H···O11 2.24 Å, 0.020
- 4: C1-C2-N3-N4 20°; C7-C8-S9-C10 -119°; C8-C13-C14-N15 -166°; C13-C14-N15-H32 -179°; C8-C13-C17-O18 -36°; hydrogen bond O22-H···O18 1.92 Å, 0.044

**C=Cn1nnc2cc(C(F)F)cnc21**

- 1: C1-C2-N3-N4 -180°; C7-C8-C9-F10 -136°, 0.000
- 2: C1-C2-N3-N4 0°; C7-C8-C9-F10 -17°, 0.019